Conformers of CS[C@@H]1CCc2c(csc2C)NC1, computed (isolated molecules, atoms numbered as in the SMILES, hydrogens last, ±0.1 kcal/mol):

conformer: shape, energy above the lowest (kcal/mol)
- 1: C1-S2-C3-C4 -163°, 0.00
- 2: C1-S2-C3-C4 -73°, 0.53
- 3: C1-S2-C3-C4 60°, 0.67
- 4: C1-S2-C3-C4 -74°, 1.27
- 5: C1-S2-C3-C4 -174°, 1.75